Computed conformers (isolated molecules, atoms numbered as in the SMILES, hydrogens last, from a machine-learned potential, ±0.4 kJ/mol)

C[C@H](/C=N/O)OC1CC1:

conformer: shape | ΔE (kJ/mol)
1: C1-C2-C3-N4 123°; C3-N4-O5-H15 -180°; C1-C2-O6-C7 -168°; C2-O6-C7-C8 81° | 0.0
2: C1-C2-C3-N4 119°; C3-N4-O5-H15 -179°; C1-C2-O6-C7 -167°; C2-O6-C7-C8 -159° | 1.9
3: C1-C2-C3-N4 110°; C3-N4-O5-H15 -179°; C1-C2-O6-C7 -75°; C2-O6-C7-C8 -147° | 6.3
4: C1-C2-C3-N4 113°; C3-N4-O5-H15 -178°; C1-C2-O6-C7 -78°; C2-O6-C7-C8 -147° | 6.4
5: C1-C2-C3-N4 110°; C3-N4-O5-H15 -179°; C1-C2-O6-C7 -72°; C2-O6-C7-C8 96° | 8.6

C[C@H](/C=N\O)OC1CC1:

1: C1-C2-C3-N4 85°; C3-N4-O5-H15 178°; C1-C2-O6-C7 -167°; C2-O6-C7-C8 150° | 0.0
2: C1-C2-C3-N4 78°; C3-N4-O5-H15 178°; C1-C2-O6-C7 -73°; C2-O6-C7-C8 -146° | 2.5
3: C1-C2-C3-N4 78°; C3-N4-O5-H15 178°; C1-C2-O6-C7 -73°; C2-O6-C7-C8 165° | 4.6
4: C1-C2-C3-N4 75°; C3-N4-O5-H15 177°; C1-C2-O6-C7 50°; C2-O6-C7-C8 -167° | 12.4